## Bond lengths and angles (computed, gas phase, atoms numbered as in the SMILES, hydrogens last)

### C[C@H]1COC(=O)[C@@H]1C(N)=O

{"bond": "C1-C2", "length_angstrom": 1.516}
{"bond": "C2-C3", "length_angstrom": 1.524}
{"bond": "C3-O4", "length_angstrom": 1.442}
{"bond": "O4-C5", "length_angstrom": 1.343}
{"bond": "C5=O6", "length_angstrom": 1.202}
{"bond": "C5-C7", "length_angstrom": 1.521}
{"bond": "C7-C8", "length_angstrom": 1.525}
{"bond": "C8-N9", "length_angstrom": 1.351}
{"bond": "C8=O10", "length_angstrom": 1.216}
{"bond": "C7-C2", "length_angstrom": 1.523}

{"angle": "C1-C2-C3", "value_degrees": 113.5}
{"angle": "C1-C2-C7", "value_degrees": 115.0}
{"angle": "C3-C2-C7", "value_degrees": 101.2}
{"angle": "C2-C3-O4", "value_degrees": 106.2}
{"angle": "C3-O4-C5", "value_degrees": 110.2}
{"angle": "O4-C5-O6", "value_degrees": 122.4}
{"angle": "O4-C5-C7", "value_degrees": 109.6}
{"angle": "O6-C5-C7", "value_degrees": 128.0}
{"angle": "C5-C7-C8", "value_degrees": 115.4}
{"angle": "C5-C7-C2", "value_degrees": 103.8}
{"angle": "C8-C7-C2", "value_degrees": 114.2}
{"angle": "C7-C8-N9", "value_degrees": 115.1}
{"angle": "C7-C8-O10", "value_degrees": 120.6}
{"angle": "N9-C8-O10", "value_degrees": 124.2}

### C[C@H]1COC(=O)[C@H]1CCl

{"bond": "C1-C2", "length_angstrom": 1.522}
{"bond": "C2-C3", "length_angstrom": 1.528}
{"bond": "C3-O4", "length_angstrom": 1.441}
{"bond": "O4-C5", "length_angstrom": 1.351}
{"bond": "C5=O6", "length_angstrom": 1.197}
{"bond": "C5-C7", "length_angstrom": 1.521}
{"bond": "C7-C8", "length_angstrom": 1.509}
{"bond": "C8-Cl9", "length_angstrom": 1.786}
{"bond": "C7-C2", "length_angstrom": 1.531}

{"angle": "C1-C2-C3", "value_degrees": 111.4}
{"angle": "C1-C2-C7", "value_degrees": 113.2}
{"angle": "C3-C2-C7", "value_degrees": 99.6}
{"angle": "C2-C3-O4", "value_degrees": 105.6}
{"angle": "C3-O4-C5", "value_degrees": 109.7}
{"angle": "O4-C5-O6", "value_degrees": 123.0}
{"angle": "O4-C5-C7", "value_degrees": 109.1}
{"angle": "O6-C5-C7", "value_degrees": 127.8}
{"angle": "C5-C7-C8", "value_degrees": 110.9}
{"angle": "C5-C7-C2", "value_degrees": 102.3}
{"angle": "C8-C7-C2", "value_degrees": 118.5}
{"angle": "C7-C8-Cl9", "value_degrees": 110.5}

### C[C@H]1COC(=O)[C@H]1c1ccc(N)cc1

{"bond": "C1-C2", "length_angstrom": 1.521}
{"bond": "C2-C3", "length_angstrom": 1.525}
{"bond": "C3-O4", "length_angstrom": 1.438}
{"bond": "O4-C5", "length_angstrom": 1.356}
{"bond": "C5=O6", "length_angstrom": 1.196}
{"bond": "C5-C7", "length_angstrom": 1.522}
{"bond": "C7-C8", "length_angstrom": 1.501}
{"bond": "C8:C9", "length_angstrom": 1.394}
{"bond": "C9:C10", "length_angstrom": 1.388}
{"bond": "C10:C11", "length_angstrom": 1.395}
{"bond": "C11-N12", "length_angstrom": 1.397}
{"bond": "C11:C13", "length_angstrom": 1.396}
{"bond": "C13:C14", "length_angstrom": 1.387}
{"bond": "C7-C2", "length_angstrom": 1.540}
{"bond": "C14:C8", "length_angstrom": 1.394}

{"angle": "C1-C2-C3", "value_degrees": 111.7}
{"angle": "C1-C2-C7", "value_degrees": 113.0}
{"angle": "C3-C2-C7", "value_degrees": 100.0}
{"angle": "C2-C3-O4", "value_degrees": 105.4}
{"angle": "C3-O4-C5", "value_degrees": 110.1}
{"angle": "O4-C5-O6", "value_degrees": 122.0}
{"angle": "O4-C5-C7", "value_degrees": 109.0}
{"angle": "O6-C5-C7", "value_degrees": 128.9}
{"angle": "C5-C7-C8", "value_degrees": 116.4}
{"angle": "C5-C7-C2", "value_degrees": 102.1}
{"angle": "C8-C7-C2", "value_degrees": 116.6}
{"angle": "C7-C8-C9", "value_degrees": 123.1}
{"angle": "C7-C8-C14", "value_degrees": 118.9}
{"angle": "C9-C8-C14", "value_degrees": 118.0}

### CC[C@H]1C(=O)OC[C@H]1C1CC1

{"bond": "C1-C2", "length_angstrom": 1.522}
{"bond": "C2-C3", "length_angstrom": 1.518}
{"bond": "C3-C4", "length_angstrom": 1.520}
{"bond": "C4=O5", "length_angstrom": 1.196}
{"bond": "C4-O6", "length_angstrom": 1.356}
{"bond": "O6-C7", "length_angstrom": 1.439}
{"bond": "C7-C8", "length_angstrom": 1.528}
{"bond": "C8-C9", "length_angstrom": 1.507}
{"bond": "C9-C10", "length_angstrom": 1.501}
{"bond": "C10-C11", "length_angstrom": 1.505}
{"bond": "C8-C3", "length_angstrom": 1.535}
{"bond": "C11-C9", "length_angstrom": 1.502}

{"angle": "C1-C2-C3", "value_degrees": 112.4}
{"angle": "C2-C3-C4", "value_degrees": 113.2}
{"angle": "C2-C3-C8", "value_degrees": 119.0}
{"angle": "C4-C3-C8", "value_degrees": 101.8}
{"angle": "C3-C4-O5", "value_degrees": 128.2}
{"angle": "C3-C4-O6", "value_degrees": 109.4}
{"angle": "O5-C4-O6", "value_degrees": 122.4}
{"angle": "C4-O6-C7", "value_degrees": 109.6}
{"angle": "O6-C7-C8", "value_degrees": 105.4}
{"angle": "C7-C8-C9", "value_degrees": 111.0}
{"angle": "C7-C8-C3", "value_degrees": 99.9}
{"angle": "C9-C8-C3", "value_degrees": 113.3}
{"angle": "C8-C9-C10", "value_degrees": 120.4}
{"angle": "C8-C9-C11", "value_degrees": 118.8}